## Computed bond strengths (gas phase, 298.15 K, some bonds left out, ±0.7 kcal/mol)

### O=C(NC1CCCCC1)c1ncccn1

bond  radicals formed                                 bond dissociation enthalpy (kcal/mol)
C-N   O=[C]c1ncccn1 + [NH]C1CCCCC1                    101.3
C-N   [NH]C(=O)c1ncccn1 + [CH]1CCCCC1                 101.2
C-C   O=[C]NC1CCCCC1 + [c]1ncccn1                     96.8
N-H   O=C([N]C1CCCCC1)c1ncccn1 + hydrogen atom, [H]   111.0
C-H   O=C(N[C]1CCCCC1)c1ncccn1 + hydrogen atom, [H]   93.2
C-H   O=C(NC1[CH]CCCC1)c1ncccn1 + hydrogen atom, [H]  100.3
C-H   O=C(NC1C[CH]CCC1)c1ncccn1 + hydrogen atom, [H]  99.1
C-H   O=C(NC1CC[CH]CC1)c1ncccn1 + hydrogen atom, [H]  99.2
C-H   O=C(NC1CCCCC1)c1n[c]ccn1 + hydrogen atom, [H]   106.4
C-H   O=C(NC1CCCCC1)c1nc[c]cn1 + hydrogen atom, [H]   114.7

### O=C(NC1CCCCC1C=NO)c1ccnnn1

bond  radicals formed                                       bond dissociation enthalpy (kcal/mol)
C-N   O=[C]c1ccnnn1 + [NH]C1CCCCC1C=NO                      107.7
C-C   O=C(NC1[CH]CCCC1)c1ccnnn1 + [CH]=NO                   97.3
N-O   [N]=CC1CCCCC1NC(=O)c1ccnnn1 + hydroxyl radical, [OH]  62.6
C-C   O=[C]NC1CCCCC1C=NO + [c]1ccnnn1                       100.2
N-H   O=C([N]C1CCCCC1C=NO)c1ccnnn1 + hydrogen atom, [H]     114.1
C-H   O=C(N[C]1CCCCC1C=NO)c1ccnnn1 + hydrogen atom, [H]     95.1
C-H   O=C(NC1[CH]CCCC1C=NO)c1ccnnn1 + hydrogen atom, [H]    101.5
C-H   O=C(NC1C[CH]CCC1C=NO)c1ccnnn1 + hydrogen atom, [H]    99.8
C-H   O=C(NC1CC[CH]CC1C=NO)c1ccnnn1 + hydrogen atom, [H]    100.3
C-H   O=C(NC1CCC[CH]C1C=NO)c1ccnnn1 + hydrogen atom, [H]    99.8
C-H   O=C(NC1CCCC[C]1C=NO)c1ccnnn1 + hydrogen atom, [H]     85.5
C-H   O=C(NC1CCCCC1[C]=NO)c1ccnnn1 + hydrogen atom, [H]     104.1
O-H   [O]N=CC1CCCCC1NC(=O)c1ccnnn1 + hydrogen atom, [H]     84.5
C-H   O=C(NC1CCCCC1C=NO)c1[c]cnnn1 + hydrogen atom, [H]     114.7
C-H   O=C(NC1CCCCC1C=NO)c1c[c]nnn1 + hydrogen atom, [H]     107.2

### O=C(NC1CCCCCC1)c1cccc2nnccc12

bond  radicals formed                                        bond dissociation enthalpy (kcal/mol)
C-N   O=[C]c1cccc2nnccc12 + [NH]C1CCCCCC1                    96.3
C-N   [NH]C(=O)c1cccc2nnccc12 + [CH]1CCCCCC1                 93.3
C-C   O=[C]NC1CCCCCC1 + [c]1cccc2nnccc12                     100.2
N-H   O=C([N]C1CCCCCC1)c1cccc2nnccc12 + hydrogen atom, [H]   106.3
C-H   O=C(N[C]1CCCCCC1)c1cccc2nnccc12 + hydrogen atom, [H]   91.1
C-H   O=C(NC1[CH]CCCCC1)c1cccc2nnccc12 + hydrogen atom, [H]  97.1
C-H   O=C(NC1C[CH]CCCC1)c1cccc2nnccc12 + hydrogen atom, [H]  95.4
C-H   O=C(NC1CC[CH]CCC1)c1cccc2nnccc12 + hydrogen atom, [H]  95.5
C-H   O=C(NC1CCCCCC1)c1[c]ccc2nnccc12 + hydrogen atom, [H]   111.3
C-H   O=C(NC1CCCCCC1)c1c[c]cc2nnccc12 + hydrogen atom, [H]   112.5
C-H   O=C(NC1CCCCCC1)c1cc[c]c2nnccc12 + hydrogen atom, [H]   115.5
C-H   O=C(NC1CCCCCC1)c1cccc2nn[c]cc12 + hydrogen atom, [H]   110.3
C-H   O=C(NC1CCCCCC1)c1cccc2nnc[c]c12 + hydrogen atom, [H]   109.5

### O=C(NC1CCCCCS1)n1cnc2ccccc21

bond  radicals formed                                       bond dissociation enthalpy (kcal/mol)
C-N   O=[C]n1cnc2ccccc21 + [NH]C1CCCCCS1                    96.2
C-N   [NH]C(=O)n1cnc2ccccc21 + [CH]1CCCCCS1                 85.6
C-N   O=[C]NC1CCCCCS1 + C1=Nc2ccccc2[N]1                    88.3
N-H   O=C([N]C1CCCCCS1)n1cnc2ccccc21 + hydrogen atom, [H]   104.3
C-H   O=C(N[C]1CCCCCS1)n1cnc2ccccc21 + hydrogen atom, [H]   91.3
C-H   O=C(NC1[CH]CCCCS1)n1cnc2ccccc21 + hydrogen atom, [H]  96.6
C-H   O=C(NC1C[CH]CCCS1)n1cnc2ccccc21 + hydrogen atom, [H]  96.8
C-H   O=C(NC1CC[CH]CCS1)n1cnc2ccccc21 + hydrogen atom, [H]  97.1
C-H   O=C(NC1CCC[CH]CS1)n1cnc2ccccc21 + hydrogen atom, [H]  97.1
C-H   O=C(NC1CCCC[CH]S1)n1cnc2ccccc21 + hydrogen atom, [H]  92.8
C-H   O=C(NC1CCCCCS1)n1[c]nc2ccccc21 + hydrogen atom, [H]   114.2
C-H   O=C(NC1CCCCCS1)n1cnc2[c]cccc21 + hydrogen atom, [H]   114.7
C-H   O=C(NC1CCCCCS1)n1cnc2c[c]ccc21 + hydrogen atom, [H]   113.3
C-H   O=C(NC1CCCCCS1)n1cnc2cc[c]cc21 + hydrogen atom, [H]   113.2
C-H   O=C(NC1CCCCCS1)n1cnc2ccc[c]c21 + hydrogen atom, [H]   110.9

### O=C(NC1CCCCN1)n1ccnc1

bond  radicals formed                                bond dissociation enthalpy (kcal/mol)
C-N   O=[C]n1ccnc1 + [NH]C1CCCCN1                    100.0
C-N   O=[C]NC1CCCCN1 + C1=CN=C[N]1                   83.5
N-H   O=C([N]C1CCCCN1)n1ccnc1 + hydrogen atom, [H]   106.1
C-H   O=C(N[C]1CCCCN1)n1ccnc1 + hydrogen atom, [H]   92.6
C-H   O=C(NC1[CH]CCCN1)n1ccnc1 + hydrogen atom, [H]  101.2
C-H   O=C(NC1C[CH]CCN1)n1ccnc1 + hydrogen atom, [H]  99.4
C-H   O=C(NC1CC[CH]CN1)n1ccnc1 + hydrogen atom, [H]  100.7
C-H   O=C(NC1CCC[CH]N1)n1ccnc1 + hydrogen atom, [H]  92.8
N-H   O=C(NC1CCCC[N]1)n1ccnc1 + hydrogen atom, [H]   94.5
C-H   O=C(NC1CCCCN1)n1[c]cnc1 + hydrogen atom, [H]   119.0
C-H   O=C(NC1CCCCN1)n1c[c]nc1 + hydrogen atom, [H]   117.5
C-H   O=C(NC1CCCCN1)n1[c]ncc1 + hydrogen atom, [H]   115.1